# Computed reaction thermochemistry (isolated molecules, 298.15 K, ±3 kJ/mol)

reaction	type	reaction enthalpy (kJ/mol)	ΔG (kJ/mol)	log10 K
CP(C)c1[nH]ncc1[N+](=O)[O-] + water, O -> CP(C)c1ccn[nH]1 + nitric acid, O[N+](=O)[O-]	reverse of the nitration of the aromatic ring with nitric acid	119.7	111.1	-19.5
CP(CCl)c1ccn[nH]1 + hydrogen chloride, Cl -> CP(C)c1ccn[nH]1 + chlorine, ClCl	reverse of the chlorination of a saturated carbon	113.2	109.8	-19.2
CP(C)c1cc(Cl)n[nH]1 + hydrogen chloride, Cl -> CP(C)c1ccn[nH]1 + chlorine, ClCl	reverse of the chlorination of the aromatic ring	116.2	114.3	-20.0
CP(C)c1[nH]ncc1Cl + hydrogen chloride, Cl -> CP(C)c1ccn[nH]1 + chlorine, ClCl	reverse of the chlorination of the aromatic ring	112.7	109.9	-19.3
CS(=O)c1cc([N+](=O)[O-])[nH]n1 + water, O -> CS(=O)c1cc[nH]n1 + nitric acid, O[N+](=O)[O-]	reverse of the nitration of the aromatic ring with nitric acid	102.8	96.9	-17.0
CS(=O)c1n[nH]cc1Cl + hydrogen chloride, Cl -> CS(=O)c1cc[nH]n1 + chlorine, ClCl	reverse of the chlorination of the aromatic ring	94.7	92.2	-16.1
CS(=O)c1n[nH]cc1[N+](=O)[O-] + water, O -> CS(=O)c1cc[nH]n1 + nitric acid, O[N+](=O)[O-]	reverse of the nitration of the aromatic ring with nitric acid	93.5	86.4	-15.1
CS(=O)c1cc(Cl)[nH]n1 + hydrogen chloride, Cl -> CS(=O)c1cc[nH]n1 + chlorine, ClCl	reverse of the chlorination of the aromatic ring	107.2	105.3	-18.4
CS(=O)c1cc(Cl)n[nH]1 + hydrogen chloride, Cl -> CS(=O)c1ccn[nH]1 + chlorine, ClCl	reverse of the chlorination of the aromatic ring	113.5	111.5	-19.5
O=S(CCl)c1ccn[nH]1 + hydrogen chloride, Cl -> CS(=O)c1ccn[nH]1 + chlorine, ClCl	reverse of the chlorination of a saturated carbon	101.6	99.1	-17.4
CS(=O)c1[nH]ncc1[N+](=O)[O-] + water, O -> CS(=O)c1ccn[nH]1 + nitric acid, O[N+](=O)[O-]	reverse of the nitration of the aromatic ring with nitric acid	119.8	111.9	-19.6
CS(=O)c1cc([N+](=O)[O-])n[nH]1 + water, O -> CS(=O)c1ccn[nH]1 + nitric acid, O[N+](=O)[O-]	reverse of the nitration of the aromatic ring with nitric acid	105.9	100.3	-17.6
CSc1cc(CCl)n[nH]1 + hydrogen chloride, Cl -> CSc1cc(C)n[nH]1 + chlorine, ClCl	reverse of the chlorination of a saturated carbon	115.3	113.5	-19.9
CSc1[nH]nc(C)c1Cl + hydrogen chloride, Cl -> CSc1cc(C)n[nH]1 + chlorine, ClCl	reverse of the chlorination of the aromatic ring	119.3	117.9	-20.7